**Bond dissociation enthalpy by substituent (calculated, isolated molecules, 298.15 K, ±0.6 kcal/mol)**

{"substituent": "carbamoyl", "molecule": "NC(=O)c1cccc2ccc(Br)cc12", "product": "NC(=O)c1cccc2ccc(Br)[c]c12 + [H]", "bond_dissociation_enthalpy_kcal_per_mol": 112.5}
{"substituent": "isopropyl", "molecule": "CC(C)c1cccc2ccc(Br)cc12", "product": "CC(C)c1cccc2ccc(Br)[c]c12 + [H]", "bond_dissociation_enthalpy_kcal_per_mol": 112.5}
{"substituent": "aminomethyl", "molecule": "NCc1cccc2ccc(Br)cc12", "product": "NCc1cccc2ccc(Br)[c]c12 + [H]", "bond_dissociation_enthalpy_kcal_per_mol": 112.8}
{"substituent": "methoxycarbonyl", "molecule": "COC(=O)c1cccc2ccc(Br)cc12", "product": "COC(=O)c1cccc2ccc(Br)[c]c12 + [H]", "bond_dissociation_enthalpy_kcal_per_mol": 113.3}
{"substituent": "trifluoromethyl", "molecule": "FC(F)(F)c1cccc2ccc(Br)cc12", "product": "FC(F)(F)c1cccc2ccc(Br)[c]c12 + [H]", "bond_dissociation_enthalpy_kcal_per_mol": 114.3}
{"substituent": "acetoxy", "molecule": "CC(=O)Oc1cccc2ccc(Br)cc12", "product": "CC(=O)Oc1cccc2ccc(Br)[c]c12 + [H]", "bond_dissociation_enthalpy_kcal_per_mol": 114.4}
{"substituent": "ethynyl", "molecule": "C#Cc1cccc2ccc(Br)cc12", "product": "C#Cc1cccc2ccc(Br)[c]c12 + [H]", "bond_dissociation_enthalpy_kcal_per_mol": 115.0}
{"substituent": "fluoro", "molecule": "Fc1cccc2ccc(Br)cc12", "product": "Fc1cccc2ccc(Br)[c]c12 + [H]", "bond_dissociation_enthalpy_kcal_per_mol": 115.4}

{"substituent": "H", "molecule": "CC(=S)OCOC(F)(F)F", "product": "CC(=S)O[CH]OC(F)(F)F + [H]", "bond_dissociation_enthalpy_kcal_per_mol": 100.8}
{"substituent": "cyclopropyl", "molecule": "FC(F)(F)OCOC(=S)CC1CC1", "product": "FC(F)(F)O[CH]OC(=S)CC1CC1 + [H]", "bond_dissociation_enthalpy_kcal_per_mol": 100.9}
{"substituent": "fluoro", "molecule": "FCC(=S)OCOC(F)(F)F", "product": "FCC(=S)O[CH]OC(F)(F)F + [H]", "bond_dissociation_enthalpy_kcal_per_mol": 100.9}
{"substituent": "methylsulfonyl", "molecule": "CS(=O)(=O)CC(=S)OCOC(F)(F)F", "product": "CS(=O)(=O)CC(=S)O[CH]OC(F)(F)F + [H]", "bond_dissociation_enthalpy_kcal_per_mol": 101.0}
{"substituent": "isopropyl", "molecule": "CC(C)CC(=S)OCOC(F)(F)F", "product": "CC(C)CC(=S)O[CH]OC(F)(F)F + [H]", "bond_dissociation_enthalpy_kcal_per_mol": 101.0}
{"substituent": "2-hydroxyethyl", "molecule": "OCCCC(=S)OCOC(F)(F)F", "product": "OCCCC(=S)O[CH]OC(F)(F)F + [H]", "bond_dissociation_enthalpy_kcal_per_mol": 101.4}

{"substituent": "phenyl", "molecule": "COC(=O)C(c1ccccc1)c1ccccc1", "product": "COC(=O)C(c1[c]cccc1)c1ccccc1 + [H]", "bond_dissociation_enthalpy_kcal_per_mol": 112.7}
{"substituent": "2-thienyl", "molecule": "COC(=O)C(c1ccccc1)c1cccs1", "product": "COC(=O)C(c1[c]cccc1)c1cccs1 + [H]", "bond_dissociation_enthalpy_kcal_per_mol": 112.8}
{"substituent": "methyl", "molecule": "COC(=O)C(C)c1ccccc1", "product": "COC(=O)C(C)c1[c]cccc1 + [H]", "bond_dissociation_enthalpy_kcal_per_mol": 112.8}
{"substituent": "4-fluorophenyl", "molecule": "COC(=O)C(c1ccccc1)c1ccc(F)cc1", "product": "COC(=O)C(c1[c]cccc1)c1ccc(F)cc1 + [H]", "bond_dissociation_enthalpy_kcal_per_mol": 112.8}
{"substituent": "H", "molecule": "COC(=O)Cc1ccccc1", "product": "COC(=O)Cc1[c]cccc1 + [H]", "bond_dissociation_enthalpy_kcal_per_mol": 113.0}
{"substituent": "cyanomethyl", "molecule": "COC(=O)C(CC#N)c1ccccc1", "product": "COC(=O)C(CC#N)c1[c]cccc1 + [H]", "bond_dissociation_enthalpy_kcal_per_mol": 113.1}
{"substituent": "trifluoromethoxy", "molecule": "COC(=O)C(OC(F)(F)F)c1ccccc1", "product": "COC(=O)C(OC(F)(F)F)c1[c]cccc1 + [H]", "bond_dissociation_enthalpy_kcal_per_mol": 113.3}
{"substituent": "acetamido", "molecule": "COC(=O)C(NC(C)=O)c1ccccc1", "product": "COC(=O)C(NC(C)=O)c1[c]cccc1 + [H]", "bond_dissociation_enthalpy_kcal_per_mol": 113.5}